Geometry (calculated, gas phase, Å, at the energy minimum):

C[C@H]1C(=O)NC(=O)[C@H]1c1ccc([N+](=O)[O-])cc1, C11H10N2O4:

Rotational constants (GHz): 1.268, 0.226, 0.214

27
C11H10N2O4
N 2.485 3.462 -1.114
H -0.889 -2.604 -0.996
C -0.377 0.453 -0.300
O 3.006 4.019 -0.160
H 0.924 -1.686 1.295
C -0.039 0.772 -1.616
C 0.740 -2.172 0.336
C -0.736 -2.098 -0.044
H -2.798 -2.098 2.547
H 1.648 2.687 1.280
O -2.589 0.398 1.768
H -0.513 0.245 -2.433
O -1.548 -4.009 1.249
H 1.041 -3.214 0.416
C -2.122 -0.584 1.252
C -1.343 -0.673 -0.056
O 2.735 3.704 -2.286
N -2.246 -1.873 1.735
H -2.110 -0.635 -0.834
C 0.898 1.757 -1.896
C 1.169 2.138 0.485
C 0.231 1.149 0.744
C 1.489 2.421 -0.833
H -0.039 0.935 1.768
H 1.356 -1.681 -0.414
H 1.170 2.014 -2.907
C -1.542 -2.828 1.018

O=C(O)[C@H]1CCS[C@H]2CCC[C@@H]21, C9H14O2S:

Rotational constants (GHz): 1.121, 0.701, 0.473

26
C9H14O2S
H -0.903 1.468 2.490
O -0.143 -1.734 -3.017
H -0.629 -1.443 3.150
S 1.159 2.199 0.658
O -1.959 -0.817 -2.079
C -0.428 -0.034 0.202
H 1.418 -0.078 1.290
H 0.411 0.689 3.365
H 2.170 2.536 -1.441
H -1.243 0.678 0.043
H -1.906 -1.589 0.619
H 1.213 0.680 -2.760
C -0.766 -0.974 -2.089
C -0.953 -1.228 0.999
C 0.763 0.940 -1.800
H -0.069 1.621 -1.991
C -1.039 -0.713 2.455
C 0.555 0.590 1.187
H -0.834 -2.060 -3.608
C 0.215 -0.338 -1.138
H -2.073 -0.538 2.748
H -0.236 -2.051 0.930
H 2.659 0.985 -0.764
C 1.804 1.642 -0.939
H 1.044 -1.039 -1.000
C -0.232 0.607 2.492

O=C(O)[C@H]1CCS[C@@H]2CCC[C@@H]21, C9H14O2S:

Rotational constants (GHz): 1.328, 0.666, 0.577

26
C9H14O2S
C 0.678 2.001 -1.714
C -1.074 -2.117 0.396
H -0.510 -0.608 -1.626
C -0.786 -0.073 1.797
H -1.414 -0.570 2.537
H -0.803 2.007 -0.121
H -1.007 0.993 1.839
H 1.668 0.280 -2.607
C -0.601 1.456 -1.038
H 0.945 -1.347 2.097
H 1.056 2.861 -1.166
S 1.765 0.640 1.028
C 1.216 -0.068 -0.551
C -1.147 -0.606 0.403
C 1.698 0.847 -1.675
H 1.601 -1.082 -0.632
H 0.491 2.324 -2.736
O -0.369 -2.794 -0.307
H -1.809 -3.620 1.223
O -1.921 -2.663 1.297
C 0.681 -0.288 2.134
H -1.481 1.548 -1.674
H 2.722 1.188 -1.531
H -2.198 -0.363 0.219
C -0.305 -0.018 -0.727
H 0.902 0.072 3.138

COCN(C)c1cncc2nnsc12, C8H10N4OS:

Rotational constants (GHz): 0.910, 0.511, 0.388

24
C8H10N4OS
H 1.994 -1.636 -3.027
H -1.175 3.432 2.596
N -0.170 -1.177 0.228
H 0.220 -2.205 -1.509
S -2.334 0.928 -1.158
C 1.985 -0.631 -2.593
C -0.427 0.076 0.805
H -0.430 -0.572 -1.748
C 0.248 -1.175 -1.139
H 0.073 -2.248 2.003
H 2.992 -0.228 -2.605
C 0.128 0.485 2.013
N -3.006 2.476 -0.818
H 1.334 0.007 -3.198
C -0.973 2.498 2.090
N -0.132 1.650 2.646
N -2.537 2.987 0.241
H 1.610 -1.818 1.217
C -1.603 2.193 0.877
H 0.578 -3.081 0.529
C 0.575 -2.124 1.046
C -1.341 0.982 0.230
H 0.832 -0.158 2.520
O 1.559 -0.661 -1.248